Calculated positions (pm) and forces (nN, ±0.014), one bond to hydrogen stretched or pressed. Atoms in the order of the SMILES, hydrogens last

molecule,bond,relaxed length (pm),length (pm),"force on H, away from its neighbour (nN)",energy above the relaxed shape (zJ)
COO[C@@H]1CCC[C@H]1C1CC1,C5–H16,109.4,100.6,5.808,23

COO[C@@H]1CCC[C@H]1C1CC1

27
positions, forces
C -256.7 239.1 -139.1 -0.027 -0.029 0.019
O -249.7 110.1 -82.5 0.025 0.025 -0.009
O -109.7 71.5 -96.1 -0.029 -0.035 -0.039
C -74.1 9.3 27.3 0.032 0.094 -0.105
C -63.4 110.3 141.1 0.700 2.594 -4.728
C 80.9 159.6 132.9 0.032 0.056 -0.055
C 157.2 30.5 104.7 -0.052 0.017 0.009
C 68.8 -44.3 3.6 0.003 -0.022 -0.020
C 79.2 -194.0 11.6 -0.011 -0.025 0.050
C 45.3 -277.0 -108.7 -0.007 0.012 -0.018
C 188.5 -263.9 -63.9 0.035 -0.014 -0.015
H -222.7 238.0 -242.6 0.003 -0.004 -0.005
H -362.2 265.7 -135.3 0.016 0.010 0.003
H -197.7 310.6 -81.6 -0.002 -0.005 -0.007
H -146.0 -70.4 47.0 0.002 0.004 0.009
H -77.7 62.6 228.5 -0.809 -2.749 5.052
H -139.3 187.9 132.9 0.049 0.034 -0.109
H 91.9 228.6 49.2 0.025 0.025 -0.021
H 114.3 210.7 223.2 -0.008 -0.005 -0.002
H 164.8 -28.3 196.6 -0.004 -0.014 0.008
H 258.2 46.0 67.3 0.041 0.004 -0.007
H 96.7 -13.7 -97.7 0.006 0.004 0.006
H 53.3 -236.4 107.9 0.009 0.030 -0.035
H 15.6 -224.2 -198.1 -0.010 0.009 0.004
H -3.9 -371.8 -93.3 -0.004 -0.016 0.005
H 235.5 -349.9 -18.7 -0.006 -0.001 0.003
H 254.2 -202.6 -123.9 -0.010 -0.001 0.006